**Isomers of C16H29N3O2, computed (isolated molecules, 298.15 K, from a machine-learned potential, ±1.3 kJ/mol)**

isomer                                                   relative enthalpy (kJ/mol)
C1CCC(O[C@@H]2N[C@@H]3NCC[C@@H]3[C@H]2NC[C@H]2CCCO2)C1   0.0
C1CCC(O[C@@H]2N[C@@H]3NCC[C@@H]3[C@H]2NC[C@@H]2CCCO2)C1  4.1
C1CCC(O[C@@H]2N[C@@H]3NCC[C@H]3[C@@H]2NC[C@@H]2CCCO2)C1  55.1
C1CCC(O[C@@H]2N[C@@H]3NCC[C@H]3[C@H]2NC[C@@H]2CCCO2)C1   67.4